# Calculated bond dissociation enthalpies (gas phase, 298.15 K, some bonds left out, ±0.02 eV)

## CP(C)[SiH2]COC(F)(F)F

| bond | radicals formed | bond dissociation enthalpy (eV) |
| --- | --- | --- |
| C-F | CP(C)[SiH2]CO[C](F)F + [F] (fluorine atom) | 5.577 |
| C-O | CP(C)[SiH2]C[O] + F[C](F)F | 4.166 |
| C-H | [CH2]P(C)[SiH2]COC(F)(F)F + [H] (hydrogen atom) | 4.148 |
| C-H | CP(C)[SiH2][CH]OC(F)(F)F + [H] (hydrogen atom) | 4.086 |
| C-O | [CH2][SiH2]P(C)C + [O]C(F)(F)F | 3.993 |
| Si-H | CP(C)[SiH]COC(F)(F)F + [H] (hydrogen atom) | 3.863 |
| C-Si | CP(C)[SiH2] + [CH2]OC(F)(F)F | 3.498 |
| C-P | [CH3] (methyl radical) + C[P][SiH2]COC(F)(F)F | 3.140 |
| P-Si | C[P]C + FC(F)(F)OC[SiH2] | 3.107 |

## C#CCC1CS1

| bond | radicals formed | bond dissociation enthalpy (eV) |
| --- | --- | --- |
| C-H | [C]#CCC1CS1 + [H] (hydrogen atom) | 5.785 |
| C-H | C#CCC1[CH]S1 + [H] (hydrogen atom) | 4.408 |
| C-H | C#CC[C]1CS1 + [H] (hydrogen atom) | 4.400 |
| C-H | C#C[CH]C1CS1 + [H] (hydrogen atom) | 3.748 |
| C-C | C#C[CH2] + [CH]1CS1 | 3.511 |

## CC(C)(C)c1cccc(NCBr)c1

| bond | radicals formed | bond dissociation enthalpy (eV) |
| --- | --- | --- |
| C-H | CC(C)(C)c1cc[c]c(NCBr)c1 + [H] (hydrogen atom) | 4.927 |
| C-H | CC(C)(C)c1c[c]cc(NCBr)c1 + [H] (hydrogen atom) | 4.877 |
| C-H | CC(C)(C)c1[c]ccc(NCBr)c1 + [H] (hydrogen atom) | 4.871 |
| C-H | CC(C)(C)c1[c]c(NCBr)ccc1 + [H] (hydrogen atom) | 4.832 |
| C-N | CC(C)(C)c1c[c]ccc1 + [NH]CBr | 4.507 |
| C-H | [CH2]C(C)(C)c1cccc(NCBr)c1 + [H] (hydrogen atom) | 4.435 |
| C-C | C[C](C)C (tert-butyl radical) + BrCNc1c[c]ccc1 | 4.289 |
| C-H | CC(C)(C)c1cccc(N[CH]Br)c1 + [H] (hydrogen atom) | 4.186 |
| N-H | CC(C)(C)c1cccc([N]CBr)c1 + [H] (hydrogen atom) | 3.963 |
| C-N | CC(C)(C)c1cccc([NH])c1 + [CH2]Br | 3.319 |
| C-C | [CH3] (methyl radical) + C[C](C)c1cccc(NCBr)c1 | 3.297 |
| C-Br | [CH2]Nc1cccc(C(C)(C)C)c1 + [Br] (bromine atom) | 2.857 |